**Calculated reaction energies (isolated molecules, 298.15 K, ±0.5 to 1.1 kcal/mol)**

reaction: reaction enthalpy (kcal/mol)
C#Cc1cc(O)cc(C#N)c1 + C -> C#C + Cc1cc(O)cc(C#N)c1: 6.5
O=CC1CC([N+](=O)[O-])CO1 + ClCl -> O=CC1OCC([N+](=O)[O-])C1Cl + Cl: -25.1
C=CCC(=O)CC(=O)Oc1ccccc1 + Br -> O=C(CCCBr)CC(=O)Oc1ccccc1: -18.0
CC1OCSc2ccc(C(=O)c3nocc3C=O)cc21 + CO -> COC(O)(c1ccc2c(c1)C(C)OCS2)c1nocc1C=O: -8.7
NCc1nc2ccc(C(=O)O)cc2[nH]1 + ClCl -> NCc1nc2ccc(C(=O)O)c(Cl)c2[nH]1 + Cl: -24.7
NCOc1cccc(Cc2ccccc2)c1 + ClCl -> NCOc1cc(Cc2ccccc2)ccc1Cl + Cl: -27.9
CC(C)C=C=O + ClCl -> CC(C)(Cl)C=C=O + Cl: -32.3
COC(=O)C1CC(Cc2ccccc2)OC1=O + ClCl -> COC(=O)C1CC(Cc2ccccc2Cl)OC1=O + Cl: -28.8